## Bond lengths and angles (computed, gas phase, atoms numbered as in the SMILES, hydrogens last)

### COB(O)C[C@@](C)(B(O)O)c1n[nH]c(SC)c1C(=O)P(C)C

{"bond": "C1-O2", "length_angstrom": 1.421}
{"bond": "O2-B3", "length_angstrom": 1.359}
{"bond": "B3-O4", "length_angstrom": 1.370}
{"bond": "B3-C5", "length_angstrom": 1.585}
{"bond": "C5-C6", "length_angstrom": 1.539}
{"bond": "C6-C7", "length_angstrom": 1.550}
{"bond": "C6-B8", "length_angstrom": 1.598}
{"bond": "B8-O9", "length_angstrom": 1.355}
{"bond": "B8-O10", "length_angstrom": 1.366}
{"bond": "C6-C11", "length_angstrom": 1.511}
{"bond": "C11:N12", "length_angstrom": 1.339}
{"bond": "N12:N13", "length_angstrom": 1.336}
{"bond": "N13:C14", "length_angstrom": 1.351}
{"bond": "C14-S15", "length_angstrom": 1.745}
{"bond": "S15-C16", "length_angstrom": 1.811}
{"bond": "C14:C17", "length_angstrom": 1.389}
{"bond": "C17-C18", "length_angstrom": 1.494}
{"bond": "C18=O19", "length_angstrom": 1.215}
{"bond": "C18-P20", "length_angstrom": 1.852}
{"bond": "P20-C21", "length_angstrom": 1.828}
{"bond": "P20-C22", "length_angstrom": 1.839}
{"bond": "C17:C11", "length_angstrom": 1.422}
{"bond": "C1-H23", "length_angstrom": 1.089}
{"bond": "C1-H24", "length_angstrom": 1.089}
{"bond": "C1-H25", "length_angstrom": 1.086}
{"bond": "O4-H26", "length_angstrom": 0.957}
{"bond": "C5-H27", "length_angstrom": 1.098}
{"bond": "C5-H28", "length_angstrom": 1.092}
{"bond": "C7-H29", "length_angstrom": 1.089}
{"bond": "C7-H30", "length_angstrom": 1.092}
{"bond": "C7-H31", "length_angstrom": 1.087}
{"bond": "O9-H32", "length_angstrom": 0.969}
{"bond": "O10-H33", "length_angstrom": 0.960}
{"bond": "N13-H34", "length_angstrom": 1.004}
{"bond": "C16-H35", "length_angstrom": 1.087}
{"bond": "C16-H36", "length_angstrom": 1.088}
{"bond": "C16-H37", "length_angstrom": 1.086}
{"bond": "C21-H38", "length_angstrom": 1.090}
{"bond": "C21-H39", "length_angstrom": 1.089}
{"bond": "C21-H40", "length_angstrom": 1.087}
{"bond": "C22-H41", "length_angstrom": 1.089}
{"bond": "C22-H42", "length_angstrom": 1.089}
{"bond": "C22-H43", "length_angstrom": 1.090}

{"angle": "C1-O2-B3", "value_degrees": 118.9}
{"angle": "O2-B3-O4", "value_degrees": 117.5}
{"angle": "O2-B3-C5", "value_degrees": 120.1}
{"angle": "O4-B3-C5", "value_degrees": 122.1}
{"angle": "B3-C5-C6", "value_degrees": 117.7}
{"angle": "C5-C6-C7", "value_degrees": 110.3}
{"angle": "C5-C6-B8", "value_degrees": 110.9}
{"angle": "C5-C6-C11", "value_degrees": 111.4}
{"angle": "C7-C6-B8", "value_degrees": 106.1}
{"angle": "C7-C6-C11", "value_degrees": 107.1}
{"angle": "B8-C6-C11", "value_degrees": 110.7}
{"angle": "C6-B8-O9", "value_degrees": 124.2}
{"angle": "C6-B8-O10", "value_degrees": 117.0}
{"angle": "O9-B8-O10", "value_degrees": 118.8}

### C#CCOc1cccc(SC)c1

{"bond": "C1#C2", "length_angstrom": 1.204}
{"bond": "C2-C3", "length_angstrom": 1.465}
{"bond": "C3-O4", "length_angstrom": 1.415}
{"bond": "O4-C5", "length_angstrom": 1.367}
{"bond": "C5:C6", "length_angstrom": 1.388}
{"bond": "C6:C7", "length_angstrom": 1.397}
{"bond": "C7:C8", "length_angstrom": 1.381}
{"bond": "C8:C9", "length_angstrom": 1.403}
{"bond": "C9-S10", "length_angstrom": 1.757}
{"bond": "S10-C11", "length_angstrom": 1.795}
{"bond": "C9:C12", "length_angstrom": 1.387}
{"bond": "C12:C5", "length_angstrom": 1.397}
{"bond": "C1-H13", "length_angstrom": 1.062}
{"bond": "C3-H14", "length_angstrom": 1.087}
{"bond": "C3-H15", "length_angstrom": 1.092}
{"bond": "C6-H16", "length_angstrom": 1.078}
{"bond": "C7-H17", "length_angstrom": 1.081}
{"bond": "C8-H18", "length_angstrom": 1.081}
{"bond": "C11-H19", "length_angstrom": 1.088}
{"bond": "C11-H20", "length_angstrom": 1.087}
{"bond": "C11-H21", "length_angstrom": 1.088}
{"bond": "C12-H22", "length_angstrom": 1.079}

{"angle": "C1-C2-C3", "value_degrees": 179.6}
{"angle": "C2-C3-O4", "value_degrees": 113.2}
{"angle": "C3-O4-C5", "value_degrees": 117.4}
{"angle": "O4-C5-C6", "value_degrees": 124.7}
{"angle": "O4-C5-C12", "value_degrees": 114.4}
{"angle": "C6-C5-C12", "value_degrees": 120.9}
{"angle": "C5-C6-C7", "value_degrees": 118.4}
{"angle": "C6-C7-C8", "value_degrees": 121.5}
{"angle": "C7-C8-C9", "value_degrees": 119.5}
{"angle": "C8-C9-S10", "value_degrees": 116.3}
{"angle": "C8-C9-C12", "value_degrees": 119.7}
{"angle": "S10-C9-C12", "value_degrees": 124.0}
{"angle": "C9-S10-C11", "value_degrees": 102.8}
{"angle": "C9-C12-C5", "value_degrees": 119.9}

### Cc1cnccc1[C@@H](N)[N+](=O)[O-]

{"bond": "C1-C2", "length_angstrom": 1.500}
{"bond": "C2:C3", "length_angstrom": 1.393}
{"bond": "C3:N4", "length_angstrom": 1.334}
{"bond": "N4:C5", "length_angstrom": 1.332}
{"bond": "C5:C6", "length_angstrom": 1.390}
{"bond": "C6:C7", "length_angstrom": 1.389}
{"bond": "C7-C8", "length_angstrom": 1.510}
{"bond": "C8-N9", "length_angstrom": 1.414}
{"bond": "C8-N10", "length_angstrom": 1.543}
{"bond": "N10=O11", "length_angstrom": 1.218}
{"bond": "N10-O12", "length_angstrom": 1.220}
{"bond": "C7:C2", "length_angstrom": 1.398}
{"bond": "C1-H13", "length_angstrom": 1.088}
{"bond": "C1-H14", "length_angstrom": 1.091}
{"bond": "C1-H15", "length_angstrom": 1.089}
{"bond": "C3-H16", "length_angstrom": 1.084}
{"bond": "C5-H17", "length_angstrom": 1.082}
{"bond": "C6-H18", "length_angstrom": 1.082}
{"bond": "C8-H19", "length_angstrom": 1.087}
{"bond": "N9-H20", "length_angstrom": 1.010}
{"bond": "N9-H21", "length_angstrom": 1.010}

{"angle": "C1-C2-C3", "value_degrees": 120.6}
{"angle": "C1-C2-C7", "value_degrees": 122.5}
{"angle": "C3-C2-C7", "value_degrees": 116.9}
{"angle": "C2-C3-N4", "value_degrees": 125.0}
{"angle": "C3-N4-C5", "value_degrees": 116.9}
{"angle": "N4-C5-C6", "value_degrees": 123.4}
{"angle": "C5-C6-C7", "value_degrees": 118.9}
{"angle": "C6-C7-C8", "value_degrees": 121.9}
{"angle": "C6-C7-C2", "value_degrees": 118.9}
{"angle": "C8-C7-C2", "value_degrees": 119.1}
{"angle": "C7-C8-N9", "value_degrees": 111.2}
{"angle": "C7-C8-N10", "value_degrees": 107.6}
{"angle": "N9-C8-N10", "value_degrees": 113.6}
{"angle": "C8-N10-O11", "value_degrees": 116.2}

### C=CC[C@@H]1C(=O)NC(=O)[C@@H]1CN

{"bond": "C1=C2", "length_angstrom": 1.332}
{"bond": "C2-C3", "length_angstrom": 1.498}
{"bond": "C3-C4", "length_angstrom": 1.525}
{"bond": "C4-C5", "length_angstrom": 1.518}
{"bond": "C5=O6", "length_angstrom": 1.203}
{"bond": "C5-N7", "length_angstrom": 1.389}
{"bond": "N7-C8", "length_angstrom": 1.378}
{"bond": "C8=O9", "length_angstrom": 1.207}
{"bond": "C8-C10", "length_angstrom": 1.523}
{"bond": "C10-C11", "length_angstrom": 1.531}
{"bond": "C11-N12", "length_angstrom": 1.462}
{"bond": "C10-C4", "length_angstrom": 1.540}
{"bond": "C1-H13", "length_angstrom": 1.082}
{"bond": "C1-H14", "length_angstrom": 1.080}
{"bond": "C2-H15", "length_angstrom": 1.086}
{"bond": "C3-H16", "length_angstrom": 1.090}
{"bond": "C3-H17", "length_angstrom": 1.091}
{"bond": "C4-H18", "length_angstrom": 1.095}
{"bond": "N7-H19", "length_angstrom": 1.007}
{"bond": "C10-H20", "length_angstrom": 1.089}
{"bond": "C11-H21", "length_angstrom": 1.093}
{"bond": "C11-H22", "length_angstrom": 1.089}
{"bond": "N12-H23", "length_angstrom": 1.010}
{"bond": "N12-H24", "length_angstrom": 1.012}

{"angle": "C1-C2-C3", "value_degrees": 124.2}
{"angle": "C2-C3-C4", "value_degrees": 112.1}
{"angle": "C3-C4-C5", "value_degrees": 113.0}
{"angle": "C3-C4-C10", "value_degrees": 118.9}
{"angle": "C5-C4-C10", "value_degrees": 104.1}
{"angle": "C4-C5-O6", "value_degrees": 128.3}
{"angle": "C4-C5-N7", "value_degrees": 106.8}
{"angle": "O6-C5-N7", "value_degrees": 124.9}
{"angle": "C5-N7-C8", "value_degrees": 114.1}
{"angle": "N7-C8-O9", "value_degrees": 125.2}
{"angle": "N7-C8-C10", "value_degrees": 107.6}
{"angle": "O9-C8-C10", "value_degrees": 127.1}
{"angle": "C8-C10-C11", "value_degrees": 107.4}
{"angle": "C8-C10-C4", "value_degrees": 103.9}

### C=CC[C@@H]1C(=O)NC(=O)[C@H]1CN

{"bond": "C1=C2", "length_angstrom": 1.332}
{"bond": "C2-C3", "length_angstrom": 1.497}
{"bond": "C3-C4", "length_angstrom": 1.529}
{"bond": "C4-C5", "length_angstrom": 1.518}
{"bond": "C5=O6", "length_angstrom": 1.205}
{"bond": "C5-N7", "length_angstrom": 1.386}
{"bond": "N7-C8", "length_angstrom": 1.382}
{"bond": "C8=O9", "length_angstrom": 1.207}
{"bond": "C8-C10", "length_angstrom": 1.518}
{"bond": "C10-C11", "length_angstrom": 1.521}
{"bond": "C11-N12", "length_angstrom": 1.461}
{"bond": "C10-C4", "length_angstrom": 1.530}
{"bond": "C1-H13", "length_angstrom": 1.080}
{"bond": "C1-H14", "length_angstrom": 1.083}
{"bond": "C2-H15", "length_angstrom": 1.085}
{"bond": "C3-H16", "length_angstrom": 1.092}
{"bond": "C3-H17", "length_angstrom": 1.091}
{"bond": "C4-H18", "length_angstrom": 1.094}
{"bond": "N7-H19", "length_angstrom": 1.007}
{"bond": "C10-H20", "length_angstrom": 1.094}
{"bond": "C11-H21", "length_angstrom": 1.091}
{"bond": "C11-H22", "length_angstrom": 1.093}
{"bond": "N12-H23", "length_angstrom": 1.012}
{"bond": "N12-H24", "length_angstrom": 1.010}

{"angle": "C1-C2-C3", "value_degrees": 124.3}
{"angle": "C2-C3-C4", "value_degrees": 112.8}
{"angle": "C3-C4-C5", "value_degrees": 112.4}
{"angle": "C3-C4-C10", "value_degrees": 116.1}
{"angle": "C5-C4-C10", "value_degrees": 104.6}
{"angle": "C4-C5-O6", "value_degrees": 127.9}
{"angle": "C4-C5-N7", "value_degrees": 107.2}
{"angle": "O6-C5-N7", "value_degrees": 124.9}
{"angle": "C5-N7-C8", "value_degrees": 114.1}
{"angle": "N7-C8-O9", "value_degrees": 125.2}
{"angle": "N7-C8-C10", "value_degrees": 107.3}
{"angle": "O9-C8-C10", "value_degrees": 127.5}
{"angle": "C8-C10-C11", "value_degrees": 111.1}
{"angle": "C8-C10-C4", "value_degrees": 104.3}

### O=C[C@@H](O)[C@@H](O)C1CC1

{"bond": "O1=C2", "length_angstrom": 1.209}
{"bond": "C2-C3", "length_angstrom": 1.510}
{"bond": "C3-O4", "length_angstrom": 1.405}
{"bond": "C3-C5", "length_angstrom": 1.530}
{"bond": "C5-O6", "length_angstrom": 1.413}
{"bond": "C5-C7", "length_angstrom": 1.505}
{"bond": "C7-C8", "length_angstrom": 1.499}
{"bond": "C8-C9", "length_angstrom": 1.504}
{"bond": "C9-C7", "length_angstrom": 1.504}
{"bond": "C2-H10", "length_angstrom": 1.097}
{"bond": "C3-H11", "length_angstrom": 1.099}
{"bond": "O4-H12", "length_angstrom": 0.968}
{"bond": "C5-H13", "length_angstrom": 1.096}
{"bond": "O6-H14", "length_angstrom": 0.962}
{"bond": "C7-H15", "length_angstrom": 1.082}
{"bond": "C8-H16", "length_angstrom": 1.079}
{"bond": "C8-H17", "length_angstrom": 1.079}
{"bond": "C9-H18", "length_angstrom": 1.079}
{"bond": "C9-H19", "length_angstrom": 1.079}

{"angle": "O1-C2-C3", "value_degrees": 121.0}
{"angle": "C2-C3-O4", "value_degrees": 109.7}
{"angle": "C2-C3-C5", "value_degrees": 112.4}
{"angle": "O4-C3-C5", "value_degrees": 108.3}
{"angle": "C3-C5-O6", "value_degrees": 109.4}
{"angle": "C3-C5-C7", "value_degrees": 113.1}
{"angle": "O6-C5-C7", "value_degrees": 109.2}
{"angle": "C5-C7-C8", "value_degrees": 119.5}
{"angle": "C5-C7-C9", "value_degrees": 120.8}
{"angle": "C8-C7-C9", "value_degrees": 60.1}
{"angle": "C7-C8-C9", "value_degrees": 60.1}
{"angle": "C8-C9-C7", "value_degrees": 59.8}